## Calculated conformers (isolated molecules, atoms numbered as in the SMILES, hydrogens last, ±0.4 kJ/mol)

### N#CCCN=C=S

conformer: shape | energy above the lowest (kJ/mol)
1: C2-C3-C4-N5 180°; C3-C4-N5-C6 -179° | 0.0
2: C2-C3-C4-N5 -64°; C3-C4-N5-C6 175° | 2.1

### N#CCN=C=S

conformer: shape; energy above the lowest (kJ/mol)
1: C2-C3-N4-C5 0°; 0.0
2: C2-C3-N4-C5 -179°; 2.4

### N#Cc1ccc(CN=C=S)cc1

conformer: shape | energy above the lowest (kJ/mol)
1: C5-C6-C7-N8 -103°; C6-C7-N8-C9 -17° | 0.0
2: C5-C6-C7-N8 -90°; C6-C7-N8-C9 -180° | 4.7

### Nc1ccc(CN=C=S)cc1

1: H12-N1-C2-C3 157°; C4-C5-C6-N7 -77°; C5-C6-N7-C8 18° | 0.0
2: H12-N1-C2-C3 -26°; C4-C5-C6-N7 92°; C5-C6-N7-C8 -7° | 0.1
3: H12-N1-C2-C3 26°; C4-C5-C6-N7 -89°; C5-C6-N7-C8 180° | 4.7

### O=CCN=C=S

1: O1-C2-C3-N4 1°; C2-C3-N4-C5 -13° | 0.0
2: O1-C2-C3-N4 171°; C2-C3-N4-C5 -151° | 4.2

### O=[N+]([O-])CN=C=S

1: O1-N2-C4-N5 -176°; N2-C4-N5-C6 -23° | 0.0
2: O1-N2-C4-N5 -89°; N2-C4-N5-C6 -180° | 13.3